Calculated conformers (isolated molecules, atoms numbered as in the SMILES, hydrogens last, machine-learned potential, ±0.1 kcal/mol)

**C#CCC(=O)NCc1ccncc1**

conformer: shape | energy above the lowest (kcal/mol)
- 1: C2-C3-C4-O5 177°; C3-C4-N6-C7 179°; C4-N6-C7-C8 -93°; N6-C7-C8-C9 -112° | 0.00
- 2: C2-C3-C4-O5 -175°; C3-C4-N6-C7 -179°; C4-N6-C7-C8 96°; N6-C7-C8-C9 -57° | 0.03
- 3: C2-C3-C4-O5 -171°; C3-C4-N6-C7 -179°; C4-N6-C7-C8 106°; N6-C7-C8-C9 -37° | 0.26
- 4: C2-C3-C4-O5 178°; C3-C4-N6-C7 179°; C4-N6-C7-C8 167°; N6-C7-C8-C9 84° | 1.15

**C[Si](C)(CC(N)=O)c1cccc(COc2cncnn2)c1**

- 1: C1-Si2-C4-C5 -22°; Si2-C4-C5-N6 -102°; C4-C5-N6-H30 -20°; C1-Si2-C8-C9 -117°; C11-C12-C13-O14 -67°; hydrogen bond N6-H···N19 2.16 Å | 0.00
- 2: C1-Si2-C4-C5 67°; Si2-C4-C5-N6 114°; C4-C5-N6-H30 -1°; C1-Si2-C8-C9 -9°; C11-C12-C13-O14 -61°; hydrogen bond N6-H···N19 2.26 Å | 0.16
- 3: C1-Si2-C4-C5 156°; Si2-C4-C5-N6 -121°; C4-C5-N6-H30 174°; C1-Si2-C8-C9 -19°; C11-C12-C13-O14 -46°; hydrogen bond N6-H···N17 2.13 Å | 2.55
- 4: C1-Si2-C4-C5 168°; Si2-C4-C5-N6 -108°; C4-C5-N6-H30 166°; C1-Si2-C8-C9 168°; C11-C12-C13-O14 -71° | 3.25
- 5: C1-Si2-C4-C5 150°; Si2-C4-C5-N6 -108°; C4-C5-N6-H30 -14°; C1-Si2-C8-C9 165°; C11-C12-C13-O14 -72° | 3.86

**CC(=O)NC(O)(O)Cc1ccncc1**

- 1: C1-C2-N4-C5 168°; C2-N4-C5-O6 53°; N4-C5-O6-H19 -47°; N4-C5-O7-H20 -80°; N4-C5-C8-C9 -53°; hydrogen bond O6-H···O3 1.90 Å | 0.00
- 2: C1-C2-N4-C5 -174°; C2-N4-C5-O6 -62°; N4-C5-O6-H19 56°; N4-C5-O7-H20 -59°; N4-C5-C8-C9 -50°; hydrogen bond O6-H···O3 2.08 Å; hydrogen bond O7-H···O3 2.20 Å | 0.32
- 3: C1-C2-N4-C5 -172°; C2-N4-C5-O6 -151°; N4-C5-O6-H19 82°; N4-C5-O7-H20 31°; N4-C5-C8-C9 -57°; hydrogen bond O7-H···O3 1.73 Å | 1.02
- 4: C1-C2-N4-C5 -168°; C2-N4-C5-O6 -44°; N4-C5-O6-H19 46°; N4-C5-O7-H20 -170°; N4-C5-C8-C9 -175°; hydrogen bond O6-H···O3 1.82 Å | 1.87
- 5: C1-C2-N4-C5 -177°; C2-N4-C5-O6 -41°; N4-C5-O6-H19 43°; N4-C5-O7-H20 -150°; N4-C5-C8-C9 51°; hydrogen bond O6-H···O3 1.81 Å | 2.03

**O=C(O)C[C@H](O)/C=C/[C@@H]1CO1**

- 1: O1-C2-O3-H12 0°; O1-C2-C4-C5 -36°; C2-C4-C5-O6 62°; C4-C5-O6-H16 -50°; C4-C5-C7-C8 124°; hydrogen bond O6-H···O1 1.99 Å | 0.00
- 2: O1-C2-O3-H12 -1°; O1-C2-C4-C5 -24°; C2-C4-C5-O6 62°; C4-C5-O6-H16 -57°; C4-C5-C7-C8 -115°; hydrogen bond O6-H···O1 2.06 Å | 0.88
- 3: O1-C2-O3-H12 -1°; O1-C2-C4-C5 -32°; C2-C4-C5-O6 63°; C4-C5-O6-H16 -57°; C4-C5-C7-C8 -11°; hydrogen bond O6-H···O1 2.05 Å | 1.40
- 4: O1-C2-O3-H12 1°; O1-C2-C4-C5 22°; C2-C4-C5-O6 -167°; C4-C5-O6-H16 -175°; C4-C5-C7-C8 -114° | 1.74
- 5: O1-C2-O3-H12 1°; O1-C2-C4-C5 13°; C2-C4-C5-O6 -171°; C4-C5-O6-H16 178°; C4-C5-C7-C8 107° | 2.13

**O=C(O)C[C@H](O)/C=C\[C@H]1CO1**

- 1: O1-C2-O3-H12 1°; O1-C2-C4-C5 10°; C2-C4-C5-O6 -62°; C4-C5-O6-H16 63°; C4-C5-C7-C8 -79°; hydrogen bond O6-H···O1 2.10 Å | 0.00
- 2: O1-C2-O3-H12 1°; O1-C2-C4-C5 8°; C2-C4-C5-O6 -61°; C4-C5-O6-H16 63°; C4-C5-C7-C8 -88°; hydrogen bond O6-H···O1 2.10 Å | 0.10
- 3: O1-C2-O3-H12 -1°; O1-C2-C4-C5 -19°; C2-C4-C5-O6 63°; C4-C5-O6-H16 -58°; C4-C5-C7-C8 -76°; hydrogen bond O6-H···O1 2.08 Å | 0.84
- 4: O1-C2-O3-H12 -1°; O1-C2-C4-C5 -20°; C2-C4-C5-O6 63°; C4-C5-O6-H16 -59°; C4-C5-C7-C8 -90°; hydrogen bond O6-H···O1 2.08 Å | 0.95
- 5: O1-C2-O3-H12 1°; O1-C2-C4-C5 15°; C2-C4-C5-O6 -171°; C4-C5-O6-H16 174°; C4-C5-C7-C8 -122° | 2.13

**O=C(O)C[C@H](O)/C=C\[C@@H]1CO1**

- 1: O1-C2-O3-H12 1°; O1-C2-C4-C5 9°; C2-C4-C5-O6 -61°; C4-C5-O6-H16 63°; C4-C5-C7-C8 -92°; hydrogen bond O6-H···O1 2.08 Å | 0.00
- 2: O1-C2-O3-H12 -2°; O1-C2-C4-C5 -17°; C2-C4-C5-O6 63°; C4-C5-O6-H16 -58°; C4-C5-C7-C8 -94°; hydrogen bond O6-H···O1 2.10 Å | 0.70
- 3: O1-C2-O3-H12 1°; O1-C2-C4-C5 19°; C2-C4-C5-O6 -171°; C4-C5-O6-H16 176°; C4-C5-C7-C8 -137° | 1.60
- 4: O1-C2-O3-H12 179°; O1-C2-C4-C5 -145°; C2-C4-C5-O6 -62°; C4-C5-O6-H16 -68°; C4-C5-C7-C8 75°; hydrogen bond O3-H···O6 1.78 Å; hydrogen bond O6-H···O11 1.75 Å | 1.81
- 5: O1-C2-O3-H12 -1°; O1-C2-C4-C5 -16°; C2-C4-C5-O6 61°; C4-C5-O6-H16 -60°; C4-C5-C7-C8 -112°; hydrogen bond O6-H···O1 2.09 Å | 2.50